# Conformers (computed, isolated molecules, atoms numbered as in the SMILES, hydrogens last, machine-learned potential, ±0.1 kcal/mol)

## CC(=O)[C@H](Oc1cnc(N)c2ncnc(O)c12)n1cnnc1NN

conformer: shape | energy above the lowest (kcal/mol)
- 1: C1-C2-C4-O5 166°; C2-C4-O5-C6 175°; C4-O5-C6-C7 -44°; N8-C9-N10-H30 16°; N14-C15-O16-H33 1° | 0.00
- 2: C1-C2-C4-O5 167°; C2-C4-O5-C6 94°; C4-O5-C6-C7 -96°; N8-C9-N10-H30 11°; N14-C15-O16-H33 -2° | 0.72
- 3: C1-C2-C4-O5 -151°; C2-C4-O5-C6 60°; C4-O5-C6-C7 27°; N8-C9-N10-H30 16°; N14-C15-O16-H33 -175°; hydrogen bond N23-H···O3 2.12 Å | 0.79
- 4: C1-C2-C4-O5 -8°; C2-C4-O5-C6 164°; C4-O5-C6-C7 -4°; N8-C9-N10-H30 166°; N14-C15-O16-H33 1° | 1.39
- 5: C1-C2-C4-O5 -6°; C2-C4-O5-C6 138°; C4-O5-C6-C7 -83°; N8-C9-N10-H30 -170°; N14-C15-O16-H33 7° | 1.73

## CC(=O)[C@H](Oc1cnco1)c1ccccc1

- 1: C1-C2-C4-O5 37°; C2-C4-O5-C6 70°; C4-O5-C6-C7 -1°; C2-C4-C11-C12 110° | 0.00
- 2: C1-C2-C4-O5 31°; C2-C4-O5-C6 166°; C4-O5-C6-C7 5°; C2-C4-C11-C12 -80° | 0.41
- 3: C1-C2-C4-O5 -164°; C2-C4-O5-C6 71°; C4-O5-C6-C7 5°; C2-C4-C11-C12 -114° | 2.08

## CC(=O)[C@H](Oc1coc(F)n1)C(F)(F)F

- 1: C1-C2-C4-O5 -156°; C2-C4-O5-C6 63°; C4-O5-C6-C7 -168°; C2-C4-C12-F13 -180° | 0.00
- 2: C1-C2-C4-O5 -176°; C2-C4-O5-C6 69°; C4-O5-C6-C7 -167°; C2-C4-C12-F13 176° | 0.15
- 3: C1-C2-C4-O5 20°; C2-C4-O5-C6 79°; C4-O5-C6-C7 172°; C2-C4-C12-F13 -178° | 0.15
- 4: C1-C2-C4-O5 -32°; C2-C4-O5-C6 141°; C4-O5-C6-C7 150°; C2-C4-C12-F13 -69° | 0.87
- 5: C1-C2-C4-O5 174°; C2-C4-O5-C6 140°; C4-O5-C6-C7 163°; C2-C4-C12-F13 -70° | 1.81

## CC(=O)[C@H](Oc1nc(CCCc2ccccc2NN)n[nH]1)[N+](=O)[O-]

- 1: C1-C2-C4-O5 -41°; C2-C4-O5-C6 164°; C4-O5-C6-N7 22°; N7-C8-C9-C10 -41°; C8-C9-C10-C11 -67° | 0.00
- 2: C1-C2-C4-O5 71°; C2-C4-O5-C6 166°; C4-O5-C6-N7 -1°; N7-C8-C9-C10 168°; C8-C9-C10-C11 -65° | 1.81
- 3: C1-C2-C4-O5 161°; C2-C4-O5-C6 164°; C4-O5-C6-N7 -1°; N7-C8-C9-C10 150°; C8-C9-C10-C11 -54°; hydrogen bond N19-H···O24 2.19 Å | 2.26
- 4: C1-C2-C4-O5 130°; C2-C4-O5-C6 -49°; C4-O5-C6-N7 0°; N7-C8-C9-C10 -156°; C8-C9-C10-C11 79°; hydrogen bond N19-H···O23 2.24 Å | 3.07
- 5: C1-C2-C4-O5 171°; C2-C4-O5-C6 168°; C4-O5-C6-N7 -4°; N7-C8-C9-C10 -165°; C8-C9-C10-C11 66° | 5.24

## CC(=O)[C@H](Oc1ncsn1)c1nc(NN)cnc1P(C)C

- 1: C1-C2-C4-O5 -19°; C2-C4-O5-C6 174°; C4-O5-C6-N7 -13°; C2-C4-C11-N12 95°; N12-C13-N14-N15 -15° | 0.00
- 2: C1-C2-C4-O5 15°; C2-C4-O5-C6 77°; C4-O5-C6-N7 -8°; C2-C4-C11-N12 68°; N12-C13-N14-N15 -14° | 1.16
- 3: C1-C2-C4-O5 -166°; C2-C4-O5-C6 72°; C4-O5-C6-N7 -1°; C2-C4-C11-N12 10°; N12-C13-N14-N15 159° | 1.18
- 4: C1-C2-C4-O5 18°; C2-C4-O5-C6 75°; C4-O5-C6-N7 176°; C2-C4-C11-N12 70°; N12-C13-N14-N15 -158° | 1.19
- 5: C1-C2-C4-O5 -24°; C2-C4-O5-C6 96°; C4-O5-C6-N7 -5°; C2-C4-C11-N12 -125°; N12-C13-N14-N15 -15° | 1.69

## CC(=O)[C@H](Oc1nnc(C(C)(C)C)c(Cl)n1)C1CC1

- 1: C1-C2-C4-O5 24°; C2-C4-O5-C6 72°; C4-O5-C6-N7 -5°; N8-C9-C10-C11 1°; C2-C4-C17-C18 -83° | 0.00
- 2: C1-C2-C4-O5 -157°; C2-C4-O5-C6 62°; C4-O5-C6-N7 -176°; N8-C9-C10-C11 1°; C2-C4-C17-C18 -93° | 0.36
- 3: C1-C2-C4-O5 -164°; C2-C4-O5-C6 63°; C4-O5-C6-N7 -174°; N8-C9-C10-C11 120°; C2-C4-C17-C18 147° | 0.90
- 4: C1-C2-C4-O5 -39°; C2-C4-O5-C6 140°; C4-O5-C6-N7 -4°; N8-C9-C10-C11 119°; C2-C4-C17-C18 -159° | 1.14
- 5: C1-C2-C4-O5 -29°; C2-C4-O5-C6 -67°; C4-O5-C6-N7 10°; N8-C9-C10-C11 0°; C2-C4-C17-C18 -100° | 1.55